Bond dissociation enthalpies, computed (isolated molecules, 298.15 K, ±0.03 eV)

**C[Si](C)(C)CN=Cc1ccccc1**

bond: radicals formed; bond dissociation enthalpy (eV)
C-H: C[Si](C)(C)CN=Cc1[c]cccc1 + [H] (hydrogen atom); 4.898
C-H: C[Si](C)(C)CN=Cc1cc[c]cc1 + [H] (hydrogen atom); 4.891
C-H: C[Si](C)(C)CN=Cc1c[c]ccc1 + [H] (hydrogen atom); 4.879
C-C: [CH]=NC[Si](C)(C)C + [c]1ccccc1 (phenyl radical); 4.607
C-H: [CH2][Si](C)(C)CN=Cc1ccccc1 + [H] (hydrogen atom); 4.385
C-H: C[Si](C)(C)CN=[C]c1ccccc1 + [H] (hydrogen atom); 4.261
C-Si: [CH3] (methyl radical) + C[Si](C)CN=Cc1ccccc1; 4.061
C-H: C[Si](C)(C)[CH]N=Cc1ccccc1 + [H] (hydrogen atom); 3.628
C-N: [CH2][Si](C)(C)C + [N]=Cc1ccccc1; 3.228
C-Si: C[Si](C)C + [CH2]N=Cc1ccccc1; 3.223

**Cc1ccc(C=NCc2ccncc2)cc1**

C-H: Cc1c[c]c(C=NCc2ccncc2)cc1 + [H] (hydrogen atom); 4.897
C-H: Cc1ccc(C=NCc2[c]cncc2)cc1 + [H] (hydrogen atom); 4.896
C-H: Cc1[c]cc(C=NCc2ccncc2)cc1 + [H] (hydrogen atom); 4.878
C-C: Cc1cc[c]cc1 + [CH]=NCc1ccncc1; 4.676
C-H: Cc1ccc(C=NCc2c[c]ncc2)cc1 + [H] (hydrogen atom); 4.643
C-C: [CH3] (methyl radical) + [c]1ccc(C=NCc2ccncc2)cc1; 4.496
C-H: Cc1ccc([C]=NCc2ccncc2)cc1 + [H] (hydrogen atom); 4.266
C-H: [CH2]c1ccc(C=NCc2ccncc2)cc1 + [H] (hydrogen atom); 3.835
C-C: [CH2]N=Cc1ccc(C)cc1 + [c]1ccncc1; 3.738
C-H: Cc1ccc(C=N[CH]c2ccncc2)cc1 + [H] (hydrogen atom); 3.236
C-N: Cc1ccc(C=[N])cc1 + [CH2]c1ccncc1; 2.831